# Interaction energies of CBSC and bromomethane (CBr), B···Br (calculated, gas phase, molecules kept rigid in the shapes that they have in contact, zero with the same shapes far apart, machine-learned potential, ±0.1 kcal/mol)

distance (Å)	energy (kcal/mol)
3.09	-1.8
3.29	-3.2
3.49	-3.5
3.69	-3.3
3.89	-2.9
4.19	-2.3
4.49	-1.7
4.99	-1.0
5.49	-0.6
6.49	-0.2
7.49	-0.1
9.49	0.0